Conformers of C#CC/C=N/CCN (computed, isolated molecules, atoms numbered as in the SMILES, hydrogens last, ±0.4 kJ/mol)

conformer,shape,energy above the lowest (kJ/mol)
1,C2-C3-C4-N5 -123°; C4-N5-C6-C7 -115°; N5-C6-C7-N8 65°; C6-C7-N8-H17 175°,0.0
2,C2-C3-C4-N5 -129°; C4-N5-C6-C7 -126°; N5-C6-C7-N8 -61°; C6-C7-N8-H17 52°,2.8
3,C2-C3-C4-N5 -129°; C4-N5-C6-C7 126°; N5-C6-C7-N8 61°; C6-C7-N8-H17 -51°,2.9
4,C2-C3-C4-N5 -130°; C4-N5-C6-C7 117°; N5-C6-C7-N8 176°; C6-C7-N8-H17 59°,6.4
5,C2-C3-C4-N5 -128°; C4-N5-C6-C7 -121°; N5-C6-C7-N8 -175°; C6-C7-N8-H17 70°,6.4